## Calculated geometry and vibrations (isolated molecules, Å, at the energy minimum)

### O=C(O)CO[SiH2]CCO, C4H10O4Si

19
O=C(O)CO[SiH2]CCO C4H10O4Si
O -1.3446 1.6517 0.8833
C -1.2568 1.9007 -0.2908
O -2.1747 2.6163 -0.9594
C -0.1564 1.4468 -1.2231
O 1.0010 1.1164 -0.5236
Si 1.6918 -0.3729 -0.4155
C 1.1735 -1.3254 1.1026
C -0.1700 -2.0148 0.9071
O -1.1207 -1.1363 0.3211
H -2.8785 2.8231 -0.3316
H 0.0497 2.2585 -1.9209
H -0.5617 0.6044 -1.7927
H 3.1411 -0.1119 -0.3597
H 1.3582 -1.1463 -1.6328
H 1.9450 -2.0604 1.3492
H 1.1254 -0.6287 1.9447
H -0.0686 -2.8438 0.2085
H -0.5523 -2.4180 1.8478
H -1.2014 -0.3593 0.8859

Vibrational wavenumbers, cm⁻¹: 46, 53, 89, 121, 152, 200, 212, 247, 280, 418, 423, 511, 549, 602, 638, 668, 707, 732, 784, 823, 884, 915, 957, 962, 991, 1043, 1099, 1145, 1168, 1212, 1225, 1307, 1314, 1339, 1390, 1431, 1446, 1453, 1486, 1528, 1822, 2228, 2261, 3021, 3027, 3032, 3071, 3092, 3099, 3759, 3773
Zero-point energy: 4.013 eV
Entropy at 298.15 K (vibrations below 60 cm^-1 counted as 60): 429.7 J/(mol K)
Rotational constants (GHz): 2.142, 0.930, 0.734

### N#CC[C@@H](O)/C=C\C(F)F, C6H7F2NO

17
N#CC[C@@H](O)/C=C\C(F)F C6H7F2NO
N 1.0691 2.5462 -0.9680
C 0.0938 2.1668 -0.4771
C -1.0952 1.6143 0.1662
C -0.8252 0.1853 0.6395
O -1.9955 -0.1928 1.3456
C -0.5853 -0.7272 -0.5268
C 0.5762 -1.2754 -0.8808
C 1.8772 -1.0817 -0.1619
F 2.7914 -1.9501 -0.6607
F 1.7472 -1.3633 1.1682
H -1.3646 2.2278 1.0242
H -1.9299 1.6227 -0.5338
H 0.0358 0.1971 1.3074
H -1.8567 -1.0740 1.7001
H -1.4645 -0.9252 -1.1298
H 0.6392 -1.8945 -1.7649
H 2.2867 -0.0759 -0.2475

Vibrational wavenumbers, cm⁻¹: 18, 36, 85, 127, 158, 210, 291, 312, 348, 373, 412, 442, 507, 541, 653, 685, 752, 878, 952, 993, 1006, 1043, 1060, 1101, 1129, 1149, 1204, 1255, 1278, 1327, 1356, 1393, 1403, 1421, 1454, 1481, 1716, 2301, 3072, 3083, 3100, 3129, 3160, 3199, 3837
Zero-point energy: 3.436 eV
Entropy at 298.15 K (vibrations below 60 cm^-1 counted as 60): 423.6 J/(mol K)
Rotational constants (GHz): 1.697, 0.904, 0.696

### CC[C@@]1(/C=N/O)CNC[C@@H](C(=O)OC)C[C@H]1N, C11H21N3O3

38
CC[C@@]1(/C=N/O)CNC[C@@H](C(=O)OC)C[C@H]1N C11H21N3O3
C -1.9321 -1.4918 2.7596
C -1.7594 -0.3879 1.7209
C -0.3067 0.0176 1.4511
C 0.3190 0.7053 2.6310
N -0.3874 1.2883 3.5147
O 0.4363 1.9061 4.4757
C 0.5270 -1.2395 1.1408
N 1.7875 -0.9544 0.4612
C 1.7104 -1.1552 -0.9830
C 1.0521 0.0205 -1.6919
C 0.8707 -0.3052 -3.1550
O 0.6754 -1.4052 -3.6098
O 0.9133 0.8049 -3.9092
C 0.6733 0.5861 -5.3035
C -0.3164 0.4146 -1.1142
C -0.2100 1.0475 0.2771
N -1.1650 2.1476 0.3722
H -2.9907 -1.6745 2.9383
H -1.4887 -2.4330 2.4373
H -1.4788 -1.2063 3.7074
H -2.2014 -0.7119 0.7738
H -2.3152 0.4875 2.0518
H 1.4069 0.7438 2.6831
H -0.2030 2.2822 5.0841
H -0.0870 -1.9262 0.5431
H 0.7420 -1.7510 2.0798
H 2.5054 -1.5603 0.8278
H 2.7244 -1.2726 -1.3666
H 1.1571 -2.0671 -1.2376
H 1.6983 0.8967 -1.6238
H 1.4326 -0.0710 -5.7190
H 0.7196 1.5661 -5.7637
H -0.3050 0.1364 -5.4525
H -0.9825 -0.4526 -1.1161
H -0.7565 1.1651 -1.7715
H 0.7824 1.4964 0.3465
H -2.1078 1.8030 0.2370
H -1.1400 2.5496 1.3028

Vibrational wavenumbers, cm⁻¹: 16, 40, 63, 93, 101, 121, 152, 156, 168, 178, 199, 202, 241, 246, 253, 305, 308, 335, 338, 350, 375, 385, 392, 409, 458, 473, 500, 535, 592, 628, 730, 740, 774, 801, 814, 876, 893, 900, 934, 951, 957, 964, 990, 999, 1022, 1038, 1039, 1058, 1108, 1127, 1151, 1169, 1177, 1185, 1191, 1205, 1214, 1222, 1235, 1268, 1278, 1296, 1330, 1337, 1341, 1361, 1369, 1378, 1390, 1402, 1416, 1425, 1436, 1439, 1479, 1482, 1489, 1496, 1497, 1505, 1508, 1510, 1515, 1516, 1666, 1693, 1786, 2974, 2992, 3025, 3035, 3045, 3052, 3065, 3069, 3073, 3084, 3094, 3098, 3102, 3118, 3127, 3146, 3180, 3481, 3565, 3566, 3845
Zero-point energy: 9.015 eV
Entropy at 298.15 K (vibrations below 60 cm^-1 counted as 60): 569.4 J/(mol K)
Rotational constants (GHz): 0.921, 0.229, 0.220

### CC[C@@]1(/C=N/O)CNC[C@H](C(=O)OC)C[C@@H]1N, C11H21N3O3

38
CC[C@@]1(/C=N/O)CNC[C@H](C(=O)OC)C[C@@H]1N C11H21N3O3
C 0.5966 -1.7830 2.9498
C -0.4013 -0.7139 2.5219
C -0.8869 -0.8026 1.0582
C -1.7746 -2.0160 0.9960
N -1.4702 -3.0628 0.3407
O -2.4666 -4.0450 0.4903
C -1.8097 0.4056 0.7769
N -1.2085 1.7214 0.7288
C -0.4552 2.0313 -0.4680
C 1.0173 1.5492 -0.4966
C 1.5187 1.5699 -1.9236
O 2.0622 0.6632 -2.5070
O 1.2896 2.7635 -2.4941
C 1.7147 2.8641 -3.8574
C 1.3156 0.2103 0.1875
C 0.2810 -0.9124 0.0568
N -0.2219 -0.9581 -1.3185
H 0.2298 -2.7812 2.7119
H 1.5600 -1.6585 2.4578
H 0.7649 -1.7335 4.0246
H -1.2876 -0.7755 3.1598
H 0.0244 0.2755 2.7019
H -2.7064 -1.9931 1.5628
H -2.1281 -4.7672 -0.0431
H -2.5838 0.4137 1.5503
H -2.3097 0.2481 -0.1784
H -0.7105 1.9563 1.5749
H -0.9892 1.5817 -1.3028
H -0.4572 3.1098 -0.6185
H 1.6127 2.3114 0.0166
H 1.2098 2.1181 -4.4652
H 2.7887 2.7143 -3.9306
H 1.4437 3.8646 -4.1734
H 1.5050 0.3953 1.2436
H 2.2552 -0.1557 -0.2283
H 0.8039 -1.8397 0.3146
H 0.5651 -0.9270 -1.9560
H -0.6915 -1.8422 -1.4641

Vibrational wavenumbers, cm⁻¹: 20, 74, 84, 89, 115, 126, 142, 152, 165, 186, 198, 216, 238, 254, 299, 307, 324, 341, 356, 384, 386, 388, 410, 418, 463, 472, 481, 557, 606, 621, 701, 721, 746, 762, 800, 828, 866, 907, 942, 942, 957, 974, 983, 996, 1025, 1040, 1048, 1070, 1073, 1121, 1127, 1164, 1186, 1188, 1203, 1217, 1224, 1240, 1250, 1253, 1286, 1308, 1331, 1340, 1354, 1364, 1377, 1385, 1394, 1400, 1419, 1422, 1436, 1444, 1478, 1479, 1482, 1496, 1499, 1507, 1508, 1509, 1514, 1518, 1660, 1698, 1779, 3000, 3017, 3020, 3024, 3043, 3061, 3063, 3065, 3066, 3084, 3094, 3107, 3117, 3120, 3120, 3147, 3179, 3494, 3555, 3580, 3843
Zero-point energy: 9.027 eV
Entropy at 298.15 K (vibrations below 60 cm^-1 counted as 60): 560.6 J/(mol K)
Rotational constants (GHz): 0.846, 0.266, 0.248

### CC[C@@]1(/C=N/O)CNC[C@H](C(=O)OC)C[C@H]1N, C11H21N3O3

38
CC[C@@]1(/C=N/O)CNC[C@H](C(=O)OC)C[C@H]1N C11H21N3O3
C 2.0900 1.6637 2.3037
C 0.7187 1.0625 2.0137
C 0.3829 0.9170 0.5224
C 0.1269 2.2554 -0.1155
N -0.1742 3.2839 0.5711
O -0.4130 4.3859 -0.2689
C 1.5593 0.2995 -0.2635
N 2.0434 -0.9773 0.2311
C 1.4625 -2.1600 -0.3757
C -0.0756 -2.2408 -0.4572
C -0.6001 -1.8943 -1.8349
O 0.0183 -1.3561 -2.7199
O -1.8876 -2.2524 -1.9565
C -2.4896 -1.9030 -3.2083
C -0.8176 -1.4069 0.5988
C -0.9287 0.0955 0.3182
N -2.0651 0.5964 1.0883
H 2.9009 1.0177 1.9683
H 2.2024 2.6292 1.8126
H 2.2124 1.8190 3.3747
H 0.6462 0.0819 2.4922
H -0.0424 1.6861 2.4798
H 0.1641 2.3249 -1.2034
H -0.5969 5.0885 0.3581
H 2.3804 1.0200 -0.2546
H 1.2709 0.1687 -1.3084
H 1.9828 -1.0231 1.2373
H 1.8655 -2.2629 -1.3832
H 1.8182 -3.0132 0.2015
H -0.3682 -3.2809 -0.2945
H -3.5127 -2.2544 -3.1471
H -2.4620 -0.8256 -3.3504
H -1.9634 -2.3839 -4.0283
H -0.3542 -1.5817 1.5729
H -1.8415 -1.7727 0.6638
H -1.2006 0.2123 -0.7370
H -2.1099 1.6072 1.0301
H -1.9424 0.3740 2.0687

Vibrational wavenumbers, cm⁻¹: 34, 60, 67, 72, 108, 121, 153, 156, 168, 182, 205, 211, 243, 266, 270, 309, 311, 335, 340, 351, 365, 379, 395, 422, 442, 467, 490, 582, 615, 642, 660, 715, 745, 809, 815, 834, 862, 886, 932, 938, 956, 967, 976, 1000, 1010, 1034, 1042, 1076, 1102, 1115, 1135, 1160, 1180, 1185, 1199, 1209, 1215, 1225, 1238, 1274, 1280, 1288, 1311, 1322, 1360, 1365, 1371, 1379, 1398, 1402, 1411, 1421, 1431, 1439, 1478, 1488, 1490, 1496, 1497, 1507, 1508, 1511, 1524, 1526, 1667, 1693, 1784, 3005, 3030, 3031, 3041, 3043, 3047, 3057, 3065, 3083, 3089, 3096, 3101, 3102, 3118, 3124, 3147, 3181, 3484, 3560, 3568, 3844
Zero-point energy: 9.015 eV
Entropy at 298.15 K (vibrations below 60 cm^-1 counted as 60): 567.8 J/(mol K)
Rotational constants (GHz): 0.670, 0.330, 0.278

### ON[C@@]12CCCC[C@@H]1CSCC2, C9H17NOS

29
ON[C@@]12CCCC[C@@H]1CSCC2 C9H17NOS
O 1.5178 2.1988 1.4141
N 0.2666 1.4844 1.3824
C 0.3378 0.4437 0.3381
C 1.5585 -0.4609 0.5549
C 1.5583 -1.7086 -0.3202
C 0.2799 -2.5077 -0.1064
C -0.9460 -1.6414 -0.3635
C -0.9554 -0.3816 0.5035
C -2.2201 0.4504 0.2864
S -2.3278 1.1863 -1.3610
C -0.7527 2.0697 -1.3092
C 0.4163 1.1393 -1.0236
H 1.2344 3.1112 1.3297
H 0.2631 0.9982 2.2754
H 1.5551 -0.7753 1.6052
H 2.4644 0.1262 0.4044
H 2.4328 -2.3173 -0.0858
H 1.6459 -1.4316 -1.3735
H 0.2624 -3.3856 -0.7537
H 0.2557 -2.8725 0.9254
H -1.8589 -2.2058 -0.1591
H -0.9880 -1.3580 -1.4168
H -0.9764 -0.7140 1.5520
H -3.1014 -0.1837 0.3877
H -2.2854 1.2474 1.0245
H -0.8155 2.8584 -0.5603
H -0.6400 2.5347 -2.2877
H 0.4702 0.3878 -1.8107
H 1.3484 1.7074 -1.0520

Vibrational wavenumbers, cm⁻¹: 96, 135, 147, 183, 192, 260, 301, 312, 318, 340, 354, 412, 422, 438, 475, 529, 581, 623, 672, 717, 734, 800, 825, 853, 875, 901, 929, 940, 961, 977, 998, 1036, 1054, 1064, 1085, 1096, 1107, 1140, 1159, 1192, 1204, 1222, 1247, 1265, 1297, 1300, 1319, 1334, 1343, 1352, 1365, 1377, 1381, 1390, 1395, 1407, 1460, 1469, 1479, 1486, 1496, 1498, 1501, 1512, 2962, 3002, 3015, 3034, 3036, 3048, 3056, 3059, 3074, 3079, 3086, 3094, 3100, 3113, 3115, 3452, 3836
Zero-point energy: 7.035 eV
Entropy at 298.15 K (vibrations below 60 cm^-1 counted as 60): 428.6 J/(mol K)
Rotational constants (GHz): 1.019, 0.819, 0.574